Computed electron affinities of radicals (isolated molecules, 298.15 K, ±0.02 eV)

radical	anion	electron affinity (eV)
O=C1[CH]C(CO)CCN1	O=C1[CH-]C(CO)CCN1	1.805
[O]CC1CCNC(=O)C1	O=C1CC(C[O-])CCN1	2.262
O=C1CC(CO)CC[N]1	O=C1CC(CO)CC[N-]1	2.687
O=C1[CH]C(CO)CCN1Br	O=C1[CH-]C(CO)CCN1Br	1.951
[O]CC1CCN(Br)C(=O)C1	O=C1CC(C[O-])CCN1Br	2.459